Computed conformers (gas phase, atoms numbered as in the SMILES, hydrogens last, machine-learned potential, ±0.1 kcal/mol):

CN[C@]1(/C(N)=N\O)c2nnsc2[C@]1(Br)C(=O)O

conformer	shape	ΔE (kcal/mol)
1	C1-N2-C3-C4 65°; N2-C3-C4-N5 -128°; C3-C4-N5-H22 36°; C4-N6-O7-H24 173°; C12-C13-C15-O16 15°; hydrogen bond N2-H···O7 2.12 Å	0.00
2	C1-N2-C3-C4 59°; N2-C3-C4-N5 -125°; C3-C4-N5-H22 34°; C4-N6-O7-H24 169°; C12-C13-C15-O16 17°; hydrogen bond O17-H···O7 1.82 Å	0.88
3	C1-N2-C3-C4 59°; N2-C3-C4-N5 -112°; C3-C4-N5-H22 -170°; C4-N6-O7-H24 168°; C12-C13-C15-O16 17°; hydrogen bond O17-H···O7 1.81 Å	1.01
4	C1-N2-C3-C4 64°; N2-C3-C4-N5 -113°; C3-C4-N5-H22 -38°; C4-N6-O7-H24 170°; C12-C13-C15-O16 -166°; hydrogen bond N2-H···O7 2.15 Å	1.05
5	C1-N2-C3-C4 73°; N2-C3-C4-N5 54°; C3-C4-N5-H22 178°; C4-N6-O7-H24 -179°; C12-C13-C15-O16 17°	1.77

CN[C@]1(C(N)=O)CC[C@H]2[C@H](CCNC[C@]2(C=O)Nc2cnns2)C1

conformer	shape	ΔE (kcal/mol)
1	C1-N2-C3-C4 -71°; N2-C3-C4-N5 -30°; C3-C4-N5-H29 -176°; C14-C15-C16-O17 16°; C14-C15-N18-C19 53°; N2 on C3 axial; C4 on C3 equatorial; C15 on C9 equatorial; C11 on C10 axial	0.00
2	C1-N2-C3-C4 -75°; N2-C3-C4-N5 -33°; C3-C4-N5-H29 11°; C14-C15-C16-O17 -133°; C14-C15-N18-C19 -71°	0.80
3	C1-N2-C3-C4 73°; N2-C3-C4-N5 27°; C3-C4-N5-H29 174°; C14-C15-C16-O17 149°; C14-C15-N18-C19 -170°; hydrogen bond N18-H···N13 1.99 Å	2.20
4	C1-N2-C3-C4 61°; N2-C3-C4-N5 30°; C3-C4-N5-H29 -20°; C14-C15-C16-O17 -107°; C14-C15-N18-C19 -59°; N2 on C3 axial; C4 on C3 equatorial; C15 on C9 equatorial; C11 on C10 axial	3.33
5	C1-N2-C3-C4 -70°; N2-C3-C4-N5 -31°; C3-C4-N5-H29 7°; C14-C15-C16-O17 -142°; C14-C15-N18-C19 49°; N2 on C3 axial; C4 on C3 equatorial; C15 on C9 equatorial; C11 on C10 axial	3.34

CN[C@]1(C(N)=O)CC[C@H]2[C@H](CCNC[C@@]2(C=O)Nc2cnns2)C1

conformer	shape	ΔE (kcal/mol)
1	C1-N2-C3-C4 -70°; N2-C3-C4-N5 -32°; C3-C4-N5-H29 -177°; C14-C15-C16-O17 109°; C14-C15-N18-C19 30°; N2 on C3 axial; C4 on C3 equatorial; C15 on C9 equatorial; C11 on C10 axial; hydrogen bond N18-H···O17 1.99 Å	0.00
2	C1-N2-C3-C4 64°; N2-C3-C4-N5 -140°; C3-C4-N5-H29 180°; C14-C15-C16-O17 -106°; C14-C15-N18-C19 -177°; N2 on C3 axial; C4 on C3 equatorial; C15 on C9 equatorial; C11 on C10 axial	1.52
3	C1-N2-C3-C4 -72°; N2-C3-C4-N5 -30°; C3-C4-N5-H29 7°; C14-C15-C16-O17 -127°; C14-C15-N18-C19 174°; N2 on C3 axial; C4 on C3 equatorial; C15 on C9 equatorial; C11 on C10 axial	1.64
4	C1-N2-C3-C4 75°; N2-C3-C4-N5 24°; C3-C4-N5-H29 -1°; C14-C15-C16-O17 130°; C14-C15-N18-C19 -63°	2.45
5	C1-N2-C3-C4 -65°; N2-C3-C4-N5 149°; C3-C4-N5-H29 -5°; C14-C15-C16-O17 130°; C14-C15-N18-C19 -61°	4.32

CN[C@]1(C(N)=O)CC[C@H]2[C@@H](CCNC[C@@]2(C=O)Nc2cnns2)C1

conformer	shape	ΔE (kcal/mol)
1	C1-N2-C3-C4 -80°; N2-C3-C4-N5 -21°; C3-C4-N5-H29 -174°; C14-C15-C16-O17 -43°; C14-C15-N18-C19 -69°; N2 on C3 axial; C4 on C3 equatorial; C15 on C9 equatorial; C11 on C10 equatorial	0.00
2	C1-N2-C3-C4 -66°; N2-C3-C4-N5 143°; C3-C4-N5-H29 -180°; C14-C15-C16-O17 130°; C14-C15-N18-C19 -61°; N2 on C3 axial; C4 on C3 equatorial; C15 on C9 equatorial; C11 on C10 equatorial	0.32
3	C1-N2-C3-C4 65°; N2-C3-C4-N5 -142°; C3-C4-N5-H29 179°; C14-C15-C16-O17 -41°; C14-C15-N18-C19 -68°; N2 on C3 axial; C4 on C3 equatorial; C15 on C9 equatorial; C11 on C10 equatorial	0.74
4	C1-N2-C3-C4 -70°; N2-C3-C4-N5 -39°; C3-C4-N5-H29 178°; C14-C15-C16-O17 -118°; C14-C15-N18-C19 -178°	2.25
5	C1-N2-C3-C4 -71°; N2-C3-C4-N5 -38°; C3-C4-N5-H29 15°; C14-C15-C16-O17 18°; C14-C15-N18-C19 -48°; hydrogen bond N13-H···O17 2.19 Å	3.91

CN[C@]1(C(N)=O)CS[C@](N)(C(F)F)[C@]1(F)S(=O)(=O)c1ccncn1

conformer	shape	ΔE (kcal/mol)
1	C1-N2-C3-C4 76°; N2-C3-C4-N5 -177°; C3-C4-N5-H29 -170°; S8-C9-N10-H33 52°; S8-C9-C11-F12 174°	0.00
2	C1-N2-C3-C4 77°; N2-C3-C4-N5 -176°; C3-C4-N5-H29 -29°; S8-C9-N10-H33 65°; S8-C9-C11-F12 52°	2.26
3	C1-N2-C3-C4 57°; N2-C3-C4-N5 57°; C3-C4-N5-H29 40°; S8-C9-N10-H33 54°; S8-C9-C11-F12 172°; hydrogen bond N2-H···O18 2.22 Å; hydrogen bond N5-H···O17 1.93 Å	3.17
4	C1-N2-C3-C4 78°; N2-C3-C4-N5 -8°; C3-C4-N5-H29 23°; S8-C9-N10-H33 59°; S8-C9-C11-F12 168°; hydrogen bond N2-H···O18 2.15 Å	3.40
5	C1-N2-C3-C4 -62°; N2-C3-C4-N5 -39°; C3-C4-N5-H29 16°; S8-C9-N10-H33 177°; S8-C9-C11-F12 59°; hydrogen bond N10-H···O18 2.21 Å	5.85

CN[C@]1(C(N)=O)CS[C@](N)(C(F)F)[C@@]1(F)S(=O)(=O)c1ccncn1

conformer	shape	ΔE (kcal/mol)
1	C1-N2-C3-C4 140°; N2-C3-C4-N5 164°; C3-C4-N5-H29 -177°; S8-C9-N10-H33 -54°; S8-C9-C11-F12 178°; hydrogen bond N2-H···O6 1.91 Å; hydrogen bond N5-H···N10 1.90 Å; hydrogen bond N10-H···O18 2.15 Å	0.00
2	C1-N2-C3-C4 60°; N2-C3-C4-N5 56°; C3-C4-N5-H29 177°; S8-C9-N10-H33 -158°; S8-C9-C11-F12 -57°; hydrogen bond N2-H···O17 2.15 Å; hydrogen bond N5-H···O17 2.00 Å; hydrogen bond N10-H···O18 2.22 Å	1.82
3	C1-N2-C3-C4 67°; N2-C3-C4-N5 -155°; C3-C4-N5-H29 -9°; S8-C9-N10-H33 66°; S8-C9-C11-F12 -178°; hydrogen bond N2-H···O17 2.26 Å; hydrogen bond N10-H···N24 2.14 Å	3.30
4	C1-N2-C3-C4 58°; N2-C3-C4-N5 48°; C3-C4-N5-H29 10°; S8-C9-N10-H33 168°; S8-C9-C11-F12 58°; hydrogen bond N2-H···O17 2.02 Å; hydrogen bond N5-H···O17 2.05 Å; hydrogen bond N10-H···O18 2.08 Å	4.08
5	C1-N2-C3-C4 66°; N2-C3-C4-N5 48°; C3-C4-N5-H29 21°; S8-C9-N10-H33 170°; S8-C9-C11-F12 158°; hydrogen bond N2-H···N24 2.14 Å; hydrogen bond N5-H···N24 2.25 Å; hydrogen bond N10-H···O6 2.22 Å	4.86